# Conformers (computed, isolated molecules, atoms numbered as in the SMILES, hydrogens last, machine-learned potential, ±0.004 eV)

## C[S@@](=O)[C@@H](O)/C=C/C(=O)C(C)(C)C

conformer: shape | relative energy (eV)
1: C1-S2-C4-O5 -72°; S2-C4-O5-H18 -35°; S2-C4-C6-C7 -119°; C6-C7-C8-O9 -8°; C7-C8-C10-C11 -57°; hydrogen bond O5-H···O3 1.99 Å | 0.000
2: C1-S2-C4-O5 -72°; S2-C4-O5-H18 -35°; S2-C4-C6-C7 -118°; C6-C7-C8-O9 -2°; C7-C8-C10-C11 -61°; hydrogen bond O5-H···O3 1.98 Å | 0.001
3: C1-S2-C4-O5 -72°; S2-C4-O5-H18 -35°; S2-C4-C6-C7 90°; C6-C7-C8-O9 8°; C7-C8-C10-C11 178°; hydrogen bond O5-H···O3 2.00 Å | 0.043
4: C1-S2-C4-O5 -72°; S2-C4-O5-H18 -36°; S2-C4-C6-C7 87°; C6-C7-C8-O9 3°; C7-C8-C10-C11 -61°; hydrogen bond O5-H···O3 2.02 Å | 0.045
5: C1-S2-C4-O5 -70°; S2-C4-O5-H18 -37°; S2-C4-C6-C7 -118°; C6-C7-C8-O9 -180°; C7-C8-C10-C11 -179°; hydrogen bond O5-H···O3 2.02 Å | 0.176

## C[S@@](=O)[C@@H](O)/C=C\C(=O)C(C)(C)C

1: C1-S2-C4-O5 -70°; S2-C4-O5-H18 -37°; S2-C4-C6-C7 82°; C6-C7-C8-O9 -14°; C7-C8-C10-C11 64°; hydrogen bond O5-H···O3 1.99 Å | 0.000
2: C1-S2-C4-O5 -71°; S2-C4-O5-H18 -36°; S2-C4-C6-C7 81°; C6-C7-C8-O9 -11°; C7-C8-C10-C11 64°; hydrogen bond O5-H···O3 1.98 Å | 0.001
3: C1-S2-C4-O5 62°; S2-C4-O5-H18 75°; S2-C4-C6-C7 -72°; C6-C7-C8-O9 -26°; C7-C8-C10-C11 66°; hydrogen bond O5-H···O9 1.73 Å | 0.074

## C[S@@](=O)[C@H](O)/C=C/C(=O)C(C)(C)C

1: C1-S2-C4-O5 -75°; S2-C4-O5-H18 -31°; S2-C4-C6-C7 113°; C6-C7-C8-O9 1°; C7-C8-C10-C11 -179°; hydrogen bond O5-H···O3 1.92 Å | 0.000
2: C1-S2-C4-O5 -158°; S2-C4-O5-H18 45°; S2-C4-C6-C7 110°; C6-C7-C8-O9 3°; C7-C8-C10-C11 -59°; hydrogen bond O5-H···O3 2.16 Å | 0.040
3: C1-S2-C4-O5 -154°; S2-C4-O5-H18 41°; S2-C4-C6-C7 -105°; C6-C7-C8-O9 -3°; C7-C8-C10-C11 180°; hydrogen bond O5-H···O3 2.08 Å | 0.075
4: C1-S2-C4-O5 -75°; S2-C4-O5-H18 -32°; S2-C4-C6-C7 -117°; C6-C7-C8-O9 -5°; C7-C8-C10-C11 61°; hydrogen bond O5-H···O3 1.94 Å | 0.082

## C[S@@](=O)[C@H](O)/C=C\C(=O)C(C)(C)C

1: C1-S2-C4-O5 -87°; S2-C4-O5-H18 -20°; S2-C4-C6-C7 -71°; C6-C7-C8-O9 5°; C7-C8-C10-C11 58°; hydrogen bond O5-H···O3 1.82 Å | 0.000
2: C1-S2-C4-O5 -45°; S2-C4-O5-H18 -83°; S2-C4-C6-C7 74°; C6-C7-C8-O9 41°; C7-C8-C10-C11 38°; hydrogen bond O5-H···O9 1.71 Å | 0.106
3: C1-S2-C4-O5 -149°; S2-C4-O5-H18 38°; S2-C4-C6-C7 -107°; C6-C7-C8-O9 23°; C7-C8-C10-C11 -65°; hydrogen bond O5-H···O3 2.00 Å | 0.129

## C[S@@](=O)[C@@H](O)/C=C/C(=O)C1CCC1

1: C1-S2-C4-O5 -71°; S2-C4-O5-H18 -36°; S2-C4-C6-C7 -118°; C6-C7-C8-O9 -4°; C7-C8-C10-C11 75°; hydrogen bond O5-H···O3 1.99 Å | 0.000
2: C1-S2-C4-O5 -72°; S2-C4-O5-H18 -36°; S2-C4-C6-C7 -120°; C6-C7-C8-O9 -8°; C7-C8-C10-C11 178°; hydrogen bond O5-H···O3 1.99 Å | 0.009
3: C1-S2-C4-O5 -72°; S2-C4-O5-H18 -35°; S2-C4-C6-C7 88°; C6-C7-C8-O9 177°; C7-C8-C10-C11 74°; hydrogen bond O5-H···O3 2.00 Å | 0.022
4: C1-S2-C4-O5 -71°; S2-C4-O5-H18 -36°; S2-C4-C6-C7 91°; C6-C7-C8-O9 8°; C7-C8-C10-C11 -174°; hydrogen bond O5-H···O3 2.00 Å | 0.038
5: C1-S2-C4-O5 -72°; S2-C4-O5-H18 -35°; S2-C4-C6-C7 90°; C6-C7-C8-O9 5°; C7-C8-C10-C11 70°; hydrogen bond O5-H···O3 2.00 Å | 0.039

## C[S@@](=O)[C@@H](O)/C=C\C(=O)C1CCC1

1: C1-S2-C4-O5 -71°; S2-C4-O5-H18 -37°; S2-C4-C6-C7 84°; C6-C7-C8-O9 -16°; C7-C8-C10-C11 176°; hydrogen bond O5-H···O3 1.99 Å | 0.000
2: C1-S2-C4-O5 -71°; S2-C4-O5-H18 -36°; S2-C4-C6-C7 83°; C6-C7-C8-O9 -12°; C7-C8-C10-C11 -175°; hydrogen bond O5-H···O3 1.98 Å | 0.002
3: C1-S2-C4-O5 -70°; S2-C4-O5-H18 -37°; S2-C4-C6-C7 83°; C6-C7-C8-O9 -13°; C7-C8-C10-C11 58°; hydrogen bond O5-H···O3 1.99 Å | 0.061